Computed electron affinities of radicals (gas phase, 298.15 K, machine-learned potential, ±2 kJ/mol)

radical: anion; electron affinity (kJ/mol)
[CH2]C(=O)c1cncc(C(=O)OC)c1: [CH2-]C(=O)c1cncc(C(=O)OC)c1; 236.2